Distorted molecules: calculated positions (Å) and forces (eV/Å, ±0.009); atoms in the order of the SMILES, hydrogens last

**C=C(C)CCCCOC**

Energy above the relaxed shape: 0.361 eV

atom x y z Fx Fy Fz
C1 -2.740 1.632 0.882 -0.020 -0.001 0.022
C2 -1.778 1.535 -0.037 -0.048 0.082 0.033
C3 -2.041 0.958 -1.397 -3.139 5.045 0.762
C4 -0.373 1.995 0.239 0.006 0.025 0.030
C5 0.678 0.899 0.053 -0.015 -0.012 0.003
C6 0.447 -0.298 0.962 0.012 -0.024 0.003
C7 1.474 -1.390 0.763 0.001 0.011 0.013
O8 1.360 -1.884 -0.555 0.001 -0.008 -0.024
C9 2.299 -2.901 -0.810 -0.021 0.007 0.037
H10 -2.540 2.041 1.863 0.002 -0.006 0.003
H11 -3.752 1.308 0.673 0.013 0.014 0.003
H12 -3.098 0.736 -1.532 -0.011 0.096 0.012
H13 -1.542 0.148 -1.531 3.279 -5.307 -0.853
H14 -1.730 1.656 -2.178 -0.065 0.084 0.024
H15 -0.135 2.823 -0.436 -0.003 -0.001 -0.004
H16 -0.318 2.387 1.257 -0.005 -0.007 -0.017
H17 1.667 1.319 0.252 -0.002 0.003 -0.001
H18 0.690 0.562 -0.984 0.000 -0.003 -0.018
H19 -0.546 -0.716 0.786 -0.001 -0.001 0.003
H20 0.474 0.018 2.009 0.003 0.008 -0.007
H21 2.488 -0.999 0.923 -0.002 0.002 0.003
H22 1.316 -2.205 1.479 -0.001 -0.003 0.002
H23 2.166 -3.218 -1.840 -0.001 -0.009 -0.017
H24 2.143 -3.758 -0.146 0.004 0.009 -0.006
H25 3.322 -2.537 -0.673 0.011 0.000 -0.006

**C=CN[C@@H](C=C)C(C)(C)C**

Energy above the relaxed shape: 1.572 eV

atom x y z Fx Fy Fz
C1 -1.657 -0.771 2.735 0.012 0.029 -1.234
C2 -1.947 -0.913 1.417 -4.618 -2.694 3.004
N3 -1.273 -0.631 0.341 4.756 5.804 5.097
C4 0.121 -0.031 0.448 -4.008 0.849 -2.107
C5 1.096 -1.058 0.632 3.100 -0.660 1.390
C6 0.878 -2.366 0.703 1.304 -1.114 -0.245
C7 0.335 0.843 -0.849 2.423 0.080 0.570
C8 -0.569 2.075 -0.863 -1.641 -2.289 -3.080
C9 0.257 0.020 -2.137 -1.395 1.226 0.121
C10 1.824 1.328 -0.755 -2.292 3.937 0.186
H11 -0.698 -0.409 2.999 0.679 0.352 0.520
H12 -2.339 -1.067 3.510 -0.163 0.000 -0.105
H13 -2.981 -1.448 1.211 2.044 1.202 0.193
H14 -1.407 -1.048 -0.423 -1.758 -4.097 -7.291
H15 0.033 0.680 1.254 0.367 0.118 0.516
H16 2.123 -0.679 0.864 -0.854 -0.481 -0.311
H17 1.692 -3.134 0.855 -0.960 1.233 -0.097
H18 -0.096 -2.749 0.514 -0.590 -0.333 0.064
H19 -1.619 1.684 -0.929 0.664 0.429 0.286
H20 -0.503 2.667 -0.020 0.411 1.363 1.626
H21 -0.459 2.633 -1.832 0.287 -0.217 1.081
H22 -0.801 -0.164 -2.341 -0.011 -0.546 -0.022
H23 0.818 -0.891 -2.030 0.234 -0.340 -0.316
H24 0.549 0.644 -2.999 0.399 -0.409 0.401
H25 1.951 2.121 -1.558 0.036 -0.963 0.779
H26 1.959 1.897 0.211 0.068 -0.698 -0.794
H27 2.555 0.616 -0.868 1.505 -1.784 -0.234

**COC(=O)[C@@H]1CC[C@H]1Cc1ccccc1**

Energy above the relaxed shape: 6.619 eV

atom x y z Fx Fy Fz
C1 -0.425 2.212 2.260 0.519 0.969 4.165
O2 -0.575 0.858 2.021 -1.496 0.875 -0.012
C3 0.540 0.375 1.664 2.665 -5.702 -0.912
O4 1.657 0.818 1.673 0.201 1.886 0.124
C5 0.423 -1.092 1.278 -2.691 -2.521 -1.744
C6 1.314 -2.223 1.825 3.930 2.954 -2.510
C7 1.369 -3.020 0.441 7.912 8.666 0.769
C8 0.924 -1.514 -0.149 -0.237 -2.670 1.310
C9 0.056 -1.477 -1.329 -3.481 -1.127 -0.868
C10 -0.420 -0.052 -1.683 -12.758 -12.062 9.823
C11 0.166 0.755 -2.294 12.334 11.819 -8.182
C12 -0.139 2.141 -2.415 -5.808 -3.795 2.699
C13 -1.506 2.425 -1.878 9.551 11.301 -6.588
C14 -2.249 1.625 -1.275 -3.110 -6.295 2.373
C15 -1.808 0.314 -1.197 1.025 -1.981 0.878
H16 -1.420 2.543 2.485 -0.083 0.643 0.264
H17 0.036 2.714 1.497 0.624 1.107 -2.377
H18 0.365 2.368 3.114 -1.881 -0.230 -1.045
H19 -0.660 -1.505 1.261 1.309 1.072 0.483
H20 1.077 -2.684 2.682 -1.256 -1.840 2.976
H21 2.337 -1.678 2.043 -1.609 -1.265 -0.587
H22 2.364 -3.505 0.091 -1.706 1.112 0.694
H23 0.671 -3.612 0.405 -7.379 -6.186 -0.700
H24 1.737 -0.936 -0.368 2.720 1.234 -0.276
H25 0.465 -1.992 -2.203 0.598 0.397 0.068
H26 -0.864 -2.182 -1.128 1.228 1.553 -0.208
H27 1.249 0.456 -2.513 -1.256 0.589 -0.430
H28 0.482 2.804 -2.848 1.637 2.198 -1.299
H29 -1.606 3.714 -2.079 -0.720 -3.897 0.978
H30 -3.212 1.878 -1.022 -2.020 0.451 0.976
H31 -2.488 -0.425 -0.665 1.238 0.745 -0.842